# Electron affinities of radicals (calculated, gas phase, 298.15 K, ±0.5 kcal/mol)

radical	anion	electron affinity (kcal/mol)
CC([CH]C#N)CC#N	CC([CH-]C#N)CC#N	45.8
CC([CH]C#N)CC(C)(C)C	CC([CH-]C#N)CC(C)(C)C	33.3